Geometry, computed (gas phase, Å, at the energy minimum)

**NCc1cc2c(nn1)S[C@H](C(F)F)C[C@@H]2C(F)(F)F, C10H10F5N3S**

Rotational constants (GHz): 0.497, 0.237, 0.179

29
C10H10F5N3S
F 2.3728 -1.4202 0.5563
C -1.4100 -2.6493 -2.9789
H 0.5298 2.1118 3.8030
C -1.0275 -1.5749 -1.9823
H -2.4859 -2.7384 -3.1249
C 0.2611 1.1133 1.0685
C 0.8794 -0.3230 -0.9207
C -0.5785 1.3847 2.1496
N -2.0359 -0.2783 1.5471
H 1.0191 -1.6209 -2.6210
F 3.0824 -0.9799 -1.4296
H 1.1383 1.7263 0.9328
C -1.2665 -0.5757 0.5017
S -1.9866 -1.8486 -0.4736
H -1.1437 2.6511 3.7381
C 2.3088 -0.5293 -0.4355
F -0.9310 -3.8557 -2.5932
F 2.8738 0.6011 0.0041
H 0.9314 0.5182 -1.6167
C -0.2518 2.4753 3.1335
F -0.8412 -2.3572 -4.1783
H -0.4835 4.1486 1.9830
N 0.2688 3.6520 2.4419
H 0.6810 4.2931 3.1052
C -0.0436 0.0657 0.2224
H 0.6990 -2.4713 -1.1115
H -1.3373 -0.6242 -2.4231
C 0.4596 -1.5781 -1.6881
N -1.6823 0.6839 2.3902

**NCc1cc2cnnc(O[C@H]3CCSCN3)c2cn1, C12H15N5OS**

Rotational constants (GHz): 1.047, 0.141, 0.128

34
C12H15N5OS
H 0.8270 -5.3133 3.0199
C 0.9473 -3.1686 0.8626
C -0.7146 -4.8456 1.7646
S -0.7607 5.5561 -0.9166
O -0.5828 1.1527 -0.3845
H 1.7332 -3.9037 0.9545
H -2.2488 3.0842 -0.3744
C 0.7165 4.5577 -0.6665
H -1.4344 -4.6889 2.5726
H -1.2483 -5.3753 0.9735
H -2.5838 4.7622 -2.1894
H -1.0562 4.2869 -2.9288
C -1.6954 2.9993 -1.3089
H 0.1966 -6.6004 2.2603
C -0.3406 -3.4883 1.2308
N 0.4122 3.2585 -0.0816
C -0.3301 2.4230 -1.0000
C -1.1494 -1.4139 0.6537
H 3.3434 -2.0507 -0.0129
C 1.1983 -1.8816 0.3588
H -2.2166 2.2983 -1.9633
N 0.4546 -5.6323 2.1351
C 0.1325 -0.9883 0.2522
N 1.6432 0.6754 -0.6294
H 1.2960 2.7873 0.0878
H 1.2352 4.4748 -1.6306
C 2.4751 -1.4066 -0.0649
C 0.4458 0.3034 -0.2706
H 1.3533 5.1099 0.0201
C -1.5945 4.3599 -1.9815
N 2.6869 -0.2075 -0.5279
H 0.2301 2.2318 -1.9259
H -1.9903 -0.7374 0.5813
N -1.3805 -2.6190 1.1297

**NCc1cc2ncncc2c([C@H](O)NO)c1O, C10H12N4O3**

Rotational constants (GHz): 0.519, 0.465, 0.263

29
C10H12N4O3
H 3.7154 -0.6645 3.4928
C -0.4149 -0.2198 -0.7589
H 0.1454 -0.2746 -4.5687
N 0.2320 0.0121 -3.6033
C 1.8948 -0.8871 -0.5346
C 0.7982 -0.7042 -1.3319
H -1.8871 0.2708 2.2469
H 2.8304 -1.2486 -0.9395
C 0.6163 -0.1587 1.4089
H -2.8735 -0.1698 -0.3110
C 0.8363 -1.0580 -2.7940
O -3.1185 2.4042 1.5916
N -1.8756 1.9435 1.0735
C 1.8286 -0.6150 0.8502
N 2.9459 -0.7999 1.6049
C -0.5341 0.0211 0.5914
H 0.2365 -1.9557 -2.9566
C 2.8382 -0.5146 2.8782
H 1.8635 -1.2910 -3.0798
N 1.7443 -0.0357 3.5238
H -0.1972 0.5445 3.3049
C -1.8391 0.5018 1.1863
H -3.7741 1.7818 1.2438
H -1.8705 2.1890 0.0855
C 0.6660 0.1375 2.7950
O -2.9876 -0.1290 0.6461
O -1.4909 -0.0097 -1.5717
H -1.1422 0.0897 -2.4895
H 0.8136 0.8403 -3.5840